# Conformers of C=C[C@@H](CF)O/C=C/c1ccncc1, calculated (isolated molecules, atoms numbered as in the SMILES, hydrogens last, from a machine-learned potential, ±0.4 kJ/mol)

conformer: shape, relative energy (kJ/mol)
- 1: C1-C2-C3-C4 99°; C2-C3-C4-F5 -173°; C2-C3-O6-C7 76°; C3-O6-C7-C8 -1°; C7-C8-C9-C10 -171°, 0.0
- 2: C1-C2-C3-C4 120°; C2-C3-C4-F5 52°; C2-C3-O6-C7 66°; C3-O6-C7-C8 174°; C7-C8-C9-C10 -18°, 3.5
- 3: C1-C2-C3-C4 110°; C2-C3-C4-F5 -176°; C2-C3-O6-C7 158°; C3-O6-C7-C8 -178°; C7-C8-C9-C10 17°, 3.8
- 4: C1-C2-C3-C4 -124°; C2-C3-C4-F5 -67°; C2-C3-O6-C7 155°; C3-O6-C7-C8 3°; C7-C8-C9-C10 20°, 3.8
- 5: C1-C2-C3-C4 14°; C2-C3-C4-F5 -76°; C2-C3-O6-C7 154°; C3-O6-C7-C8 3°; C7-C8-C9-C10 -161°, 7.0